Conformers of O=[N+]([O-])/C=C/C=C/C=C/C(F)(F)F, calculated (gas phase, atoms numbered as in the SMILES, hydrogens last, ±0.4 kJ/mol)

| conformer | shape | ΔE (kJ/mol) |
| --- | --- | --- |
| 1 | O1-N2-C4-C5 0°; C4-C5-C6-C7 -180°; C6-C7-C8-C9 180°; C8-C9-C10-F11 120° | 0.0 |
| 2 | O1-N2-C4-C5 0°; C4-C5-C6-C7 -180°; C6-C7-C8-C9 -30°; C8-C9-C10-F11 120° | 12.6 |
| 3 | O1-N2-C4-C5 178°; C4-C5-C6-C7 31°; C6-C7-C8-C9 32°; C8-C9-C10-F11 0° | 25.7 |